Computed reaction energies (isolated molecules, 298.15 K, from a machine-learned potential, ±0.9 kcal/mol):

reaction: type, reaction enthalpy (kcal/mol), Gibbs energy of reaction (kcal/mol)
O=C(O)c1ccc(-c2ccccc2)cc1 + CN ⇌ CNC(=O)c1ccc(-c2ccccc2)cc1 + O: condensation of the acid with methylamine, -5.5, -4.7
CNc1ncncc1[N+](=O)[O-] + ClCl ⇌ O=[N+]([O-])c1cncnc1NCCl + Cl: chlorination of a saturated carbon, -28.4, -27.5
c1nnnc2nc3c(cc12)CCC3 + ClCl ⇌ Clc1nnnc2nc3c(cc12)CCC3 + Cl: chlorination of the aromatic ring, -30.2, -29.7
C=COC(C=Cc1ccc(N)cc1)CC#N + BrBr ⇌ N#CCC(C=Cc1ccc(N)cc1)OC(Br)CBr: addition of bromine to the C=C bond, -28.2, -15.9
O=C(OCCCl)OCc1ccc(C(F)(F)F)cc1 + O[N+](=O)[O-] ⇌ O=C(OCCCl)OCc1ccc(C(F)(F)F)c([N+](=O)[O-])c1 + O: nitration of the aromatic ring with nitric acid, -21.0, -18.8
CC(C)(C)N1CC1c1ccc([N+](=O)[O-])cc1 + ClCl ⇌ CC(C)(C)N1CC1c1ccc([N+](=O)[O-])c(Cl)c1 + Cl: chlorination of the aromatic ring, -22.4, -21.7